**Calculated bonds broken and formed (isolated molecules, 298.15 K, bond dissociation enthalpies in kJ/mol, from a machine-learned potential, ±2 kJ/mol)**

CC(=O)OCS(=O)(=O)NCC(=O)O + [H][H] (hydrogen) → CS(=O)(=O)NCC(=O)O + CC(=O)O (acetic acid); broken C-O in CC(=O)OCS(=O)(=O)NCC(=O)O 359, H-H in [H][H] (hydrogen) 435; formed C-H in CS(=O)(=O)NCC(=O)O 434, O-H in CC(=O)O (acetic acid) 457; ΔH 794 - 891 = -97 kJ/mol

CC(=O)OCS(=O)(=O)NCC(N)=O + OO (hydrogen peroxide) → NC(=O)CNO + CC(=O)OCS(=O)(=O)O; broken N-S in CC(=O)OCS(=O)(=O)NCC(N)=O 306, O-O in OO (hydrogen peroxide) 210; formed N-O in NC(=O)CNO 258, S-O in CC(=O)OCS(=O)(=O)O 383; ΔH 516 - 641 = -125 kJ/mol